Enthalpies of isomers (computed, gas phase, 298.15 K)

C15H19NO2S (±1.2 kJ/mol)

{"isomer": "O=C(Oc1ccncc1)[C@H]1CCC[C@H]2SCCC[C@@H]21", "relative_enthalpy_kj_per_mol": 0}
{"isomer": "O=C(Oc1ccncc1)[C@H]1CCC[C@@H]2SCCC[C@@H]21", "relative_enthalpy_kj_per_mol": 5}
{"isomer": "O=C(Oc1ccncc1)[C@H]1CCC[C@@H]2SCCC[C@H]21", "relative_enthalpy_kj_per_mol": 5}
{"isomer": "O=C(Oc1ccncc1)[C@H]1CCC[C@H]2SCCC[C@H]21", "relative_enthalpy_kj_per_mol": 8}

C5H6N2O2S (±1.9 kJ/mol)

{"isomer": "CSc1nc(C(=O)O)c[nH]1", "relative_enthalpy_kj_per_mol": 0}
{"isomer": "CSc1c[nH]c(C(=O)O)n1", "relative_enthalpy_kj_per_mol": 3}
{"isomer": "CC(=O)Oc1c[nH]c(S)n1", "relative_enthalpy_kj_per_mol": 49}
{"isomer": "COC(=O)c1nc(S)c[nH]1", "relative_enthalpy_kj_per_mol": 49}
{"isomer": "COC(=O)c1c[nH]c(S)n1", "relative_enthalpy_kj_per_mol": 51}
{"isomer": "CSc1cc(C(=O)O)[nH]n1", "relative_enthalpy_kj_per_mol": 54}
{"isomer": "CC(=O)Oc1cc(S)[nH]n1", "relative_enthalpy_kj_per_mol": 99}
{"isomer": "CC(=O)Oc1cc(S)n[nH]1", "relative_enthalpy_kj_per_mol": 101}

C10H21N (±0.9 kJ/mol)

{"isomer": "CN(C)C/C=C/CC(C)(C)C", "relative_enthalpy_kj_per_mol": 0}
{"isomer": "CN(C)C/C=C\\CC(C)(C)C", "relative_enthalpy_kj_per_mol": 5}